## Enthalpies of isomers, computed (gas phase, 298.15 K)

### C9H16O2 (±0.009 eV)

| isomer | ΔH relative to the lowest isomer listed (eV) |
| --- | --- |
| C1CC[C@H]2OCCC[C@H]2OC1 | 0.084 |
| C1CC[C@H]2OCCC[C@@H]2OC1 | 0.000 |

### C9H12O2 (±0.02 eV)

| isomer | ΔH relative to the lowest isomer listed (eV) |
| --- | --- |
| C#C/C=C\[C@H](CCO)OC=C | 2.693 |
| CC#CC(=O)CC(=O)C(C)C | 1.116 |
| C[C@H](CC=O)Cc1ccco1 | 0.164 |
| O[C@H]1CC[C@@H](c2ccco2)C1 | 0.000 |

### C10H11NO2 (±0.01 eV)

| isomer | ΔH relative to the lowest isomer listed (eV) |
| --- | --- |
| C/C(=C\c1ccncc1)CC(=O)O | 0.023 |
| C/C(=C/c1ccncc1)CC(=O)O | 0.000 |